Enthalpies of isomers of C11H17NS (calculated, gas phase, 298.15 K, ±1 kJ/mol):

| isomer | relative enthalpy (kJ/mol) |
| --- | --- |
| C#C[C@@]12NCCC[C@@H]1CCCCS2 | 6.0 |
| C#C[C@@]12NCCC[C@H]1CCCCS2 | 0.0 |